**Computed conformers (gas phase, atoms numbered as in the SMILES, hydrogens last, ±0.004 eV)**

**C#C[C@@H]1SCC[C@@H](C)S1**

conformer  shape                                relative energy (eV)
1          C2 on C3 equatorial; C8 on C7 axial  0.000
2          differs in other angles              0.074
3          differs in other angles              0.091
4          differs in other angles              0.116
5          differs in other angles              0.124

**C#C[C@@H]1SCC[C@H](C)S1**

conformer  shape                                     relative energy (eV)
1          C2 on C3 equatorial; C8 on C7 equatorial  0.000
2          differs in other angles                   0.148
3          differs in other angles                   0.241

**C#C[C@@H]1SCC[C@@H](S(C)(=O)=O)CC[C@H]1S**

conformer  shape                                    relative energy (eV)
1          C6-C7-S8-C9 -174°; C13-C14-S15-H31 177°  0.000
2          C6-C7-S8-C9 -168°; C13-C14-S15-H31 78°   0.013
3          C6-C7-S8-C9 -68°; C13-C14-S15-H31 178°   0.034
4          C6-C7-S8-C9 -67°; C13-C14-S15-H31 179°   0.057
5          C6-C7-S8-C9 -57°; C13-C14-S15-H31 76°    0.059

**C#C[C@@H]1SCC[C@H](S(C)(=O)=O)CC[C@@H]1S**

conformer  shape                                   relative energy (eV)
1          C6-C7-S8-C9 63°; C13-C14-S15-H31 -63°   0.000
2          C6-C7-S8-C9 173°; C13-C14-S15-H31 -63°  0.015
3          C6-C7-S8-C9 -62°; C13-C14-S15-H31 -62°  0.031
4          C6-C7-S8-C9 -65°; C13-C14-S15-H31 -63°  0.045
5          C6-C7-S8-C9 174°; C13-C14-S15-H31 166°  0.046

**C#C[C@@H]1SCC[C@@H]1C(=C)CNC**

conformer  shape                                                       relative energy (eV)
1          C6-C7-C8-C9 6°; C7-C8-C10-N11 -52°; C8-C10-N11-C12 179°     0.000
2          C6-C7-C8-C9 -28°; C7-C8-C10-N11 57°; C8-C10-N11-C12 76°     0.015
3          C6-C7-C8-C9 3°; C7-C8-C10-N11 -167°; C8-C10-N11-C12 180°    0.057
4          C6-C7-C8-C9 2°; C7-C8-C10-N11 -165°; C8-C10-N11-C12 80°     0.064
5          C6-C7-C8-C9 -139°; C7-C8-C10-N11 54°; C8-C10-N11-C12 -179°  0.081

**C#C[C@@H]1SCC[C@@H]1C(=O)c1nn[nH]n1**

conformer  shape                                   relative energy (eV)
1          C6-C7-C8-O9 -1°; C7-C8-C10-N11 -8°      0.000
2          C6-C7-C8-O9 -1°; C7-C8-C10-N11 176°     0.042
3          C6-C7-C8-O9 -23°; C7-C8-C10-N11 -17°    0.082
4          C6-C7-C8-O9 -126°; C7-C8-C10-N11 12°    0.130
5          C6-C7-C8-O9 -125°; C7-C8-C10-N11 -171°  0.178